# Computed isomers (gas phase, 298.15 K)

## C13H18BNO3 (±3 kJ/mol)

isomer: ΔH relative to the lowest isomer listed (kJ/mol)
OB(O)[C@H]1C[C@H]2[C@@H](C1)N[C@@H]2OCc1ccccc1: 76
OB(O)c1cccc(O[C@]23CCCC[C@H]2CN3)c1: 51
O=C(c1ccccc1)[C@H]1CCC[C@@H](B(O)O)CN1: 0

## C12H11N5O4 (±4 kJ/mol)

COC(=O)c1c[nH]c([N+](=O)[O-])c1/N=N/c1cccc(N)c1: 238
O=C(O)c1ccc(C(=O)OC2CNNC2)c2nncnc12: 22
COC(=O)n1nnnc1/N=C/c1c(C)cc(C=O)cc1O: 0
O=C(c1ccccc1[N+](=O)[O-])N(CCO)c1nccnn1: 229

## C13H17F2N3O2 (±1.3 kJ/mol)

O=C(Cc1nc(C(F)F)no1)[C@H]1CCC[C@@H]2CCN[C@H]21: 7
O=C(Cc1nc(C(F)F)no1)[C@H]1CCC[C@@H]2CCN[C@@H]21: 12
O=C(Cc1nc(C(F)F)no1)[C@H]1CCC[C@H]2CCN[C@@H]21: 0
O=C(Cc1nc(C(F)F)no1)[C@H]1CCC[C@H]2CCN[C@H]21: 4